Calculated positions (Å), displacements from the relaxed shape (Å), forces (kcal/mol/Å, ±0.2) and work on the way back, half of force times distance (kcal/mol), distorted molecules. Atoms in the order of the SMILES, hydrogens last

**C/C(Cl)=C/c1ccncc1**

C1: at (2.062, 0.201, 2.614); moved by (-0.031, 0.021, 0.025); force (37.7, -38.7, -65.7); work (1.8)
C2: at (0.881, 0.198, 1.671); moved by (0.006, -0.009, -0.057); force (-9.6, 25.2, 100.9); work (3.0)
Cl3: at (-0.565, 0.647, 2.537); moved by (-0.023, -0.093, -0.042); force (-5.0, 5.0, 5.6); work (0.3)
C4: at (0.828, -0.127, 0.424); moved by (-0.037, -0.016, -0.005); force (8.7, -0.7, 17.0); work (0.2)
C5: at (-0.244, -0.127, -0.459); moved by (-0.017, -0.018, 0.090); force (34.4, 1.1, -138.7); work (6.5)
C6: at (0.176, 0.013, -1.890); moved by (0.084, -0.092, 0.003); force (-114.1, 9.2, 16.6); work (5.2)
C7: at (-0.917, 0.085, -2.871); moved by (-0.003, -0.022, -0.024); force (68.3, -15.4, 79.5); work (0.9)
N8: at (-2.166, -0.109, -2.559); moved by (0.036, -0.006, 0.009); force (-57.5, -3.8, 1.6); work (1.0)
C9: at (-2.541, -0.326, -1.300); moved by (-0.039, 0.003, -0.014); force (134.8, 14.8, -7.6); work (2.6)
C10: at (-1.555, -0.348, -0.273); moved by (0.016, -0.006, -0.019); force (-91.3, -12.2, 50.1); work (1.2)
H11: at (2.347, 1.099, 3.068); moved by (0.052, -0.074, 0.078); force (-3.4, 43.6, 4.8); work (1.5)
H12: at (1.937, -0.451, 3.457); moved by (-0.008, 0.041, 0.023); force (-4.5, -18.7, 0.9); work (0.4)
H13: at (2.974, -0.103, 1.959); moved by (0.019, 0.052, -0.056); force (-30.6, 4.1, 31.5); work (1.1)
H14: at (1.780, -0.340, 0.107); moved by (-0.057, 0.031, 0.084); force (45.7, -14.7, -34.4); work (3.0)
H15: at (1.136, 0.296, -2.180); moved by (0.018, 0.020, 0.010); force (34.8, 1.3, -5.3); work (-0.3)
H16: at (-0.764, 0.230, -3.885); moved by (-0.089, -0.052, 0.003); force (18.1, 8.5, -40.3); work (1.1)
H17: at (-3.503, -0.475, -1.082); moved by (0.043, 0.037, -0.013); force (-81.5, -12.3, 14.6); work (2.1)
H18: at (-1.959, -0.518, 0.769); moved by (-0.063, 0.029, 0.016); force (15.0, 3.8, -31.1); work (0.7)

Sum of the work: 32.1 kcal/mol. Energy above the relaxed shape: 32.4 kcal/mol

**C[C@@H](C[N+](=O)[O-])OC(=O)CC(F)F**

C1: at (-1.531, 1.923, 0.263); moved by (-0.140, 0.020, -0.014); force (271.0, 69.8, -79.5); work (17.7)
C2: at (-0.152, 1.135, 0.863); moved by (0.073, 0.026, 0.039); force (-184.4, -40.1, -12.0); work (7.5)
C3: at (-0.352, 0.871, 2.266); moved by (0.017, 0.001, -0.039); force (128.4, 113.4, 7.0); work (-1.0)
N4: at (0.921, 0.036, 2.906); moved by (0.138, -0.038, 0.073); force (-63.8, 575.2, -493.0); work (33.3)
O5: at (0.571, -0.643, 3.503); moved by (0.045, 0.185, -0.109); force (-338.5, -720.3, 630.3); work (108.6)
O6: at (1.915, 0.339, 2.630); moved by (0.015, -0.055, 0.168); force (383.0, 127.8, -120.7); work (10.8)
O7: at (-0.295, -0.247, 0.208); moved by (-0.104, -0.040, -0.028); force (27.1, 80.0, 38.6); work (3.5)
C8: at (0.405, -0.153, -0.882); moved by (-0.024, 0.143, 0.072); force (-52.1, -222.6, -13.0); work (15.8)
O9: at (0.863, 0.658, -1.539); moved by (-0.017, 0.014, 0.013); force (48.3, 110.2, -43.6); work (-0.1)
C10: at (0.469, -1.817, -1.386); moved by (-0.044, -0.092, 0.029); force (47.3, 83.6, 2.7); work (4.8)
C11: at (0.566, -1.759, -2.852); moved by (0.017, 0.046, 0.066); force (-24.1, -59.8, -69.8); work (3.9)
F12: at (-0.641, -1.465, -3.512); moved by (0.019, -0.021, -0.092); force (31.4, -11.5, 30.0); work (1.0)
F13: at (0.842, -3.258, -3.314); moved by (0.070, -0.168, -0.021); force (-7.2, 87.9, 21.4); work (7.9)
H14: at (-2.260, 1.418, 0.464); moved by (0.069, 0.038, 0.002); force (-185.7, -134.8, 46.6); work (8.9)
H15: at (-1.552, 2.839, 0.736); moved by (-0.117, -0.042, -0.017); force (-3.4, 48.5, 14.4); work (0.9)
H16: at (-1.271, 1.995, -0.842); moved by (-0.002, -0.052, -0.049); force (-20.2, 4.0, 32.4); work (0.9)
H17: at (0.719, 1.554, 0.671); moved by (-0.002, -0.047, 0.061); force (89.5, 43.1, -32.6); work (2.1)
H18: at (-0.363, 1.842, 2.841); moved by (-0.007, 0.028, -0.005); force (-0.6, -24.4, -11.1); work (0.3)
H19: at (-1.123, 0.326, 2.444); moved by (0.140, 0.021, -0.104); force (-110.5, -79.8, 30.8); work (10.2)
H20: at (1.489, -2.066, -1.020); moved by (0.056, 0.086, -0.006); force (-19.5, -9.1, -1.7); work (0.9)
H21: at (-0.330, -2.388, -0.985); moved by (-0.006, -0.081, 0.053); force (-10.9, -11.2, 4.8); work (-0.6)
H22: at (1.285, -1.047, -3.339); moved by (-0.021, 0.124, 0.032); force (-5.2, -29.9, 17.9); work (1.5)

Sum of the work: 238.8 kcal/mol. Energy above the relaxed shape: 212.1 kcal/mol

**CCc1cccc(OC)c1**

C1: at (0.149, -2.914, 1.599); moved by (0.019, -0.042, 0.018); force (-29.2, 39.2, -0.7); work (1.1)
C2: at (0.095, -2.570, 0.075); moved by (0.005, -0.032, -0.016); force (50.2, 53.3, 40.3); work (1.0)
C3: at (-0.216, -1.061, -0.185); moved by (0.018, 0.027, -0.040); force (-45.7, -118.4, 11.5); work (2.2)
C4: at (-1.513, -0.633, -0.277); moved by (0.051, 0.021, -0.100); force (-49.0, -36.4, 28.2); work (3.0)
C5: at (-1.794, 0.687, -0.360); moved by (0.056, -0.004, -0.018); force (-154.1, -5.8, 4.0); work (4.3)
C6: at (-0.931, 1.658, -0.457); moved by (-0.100, 0.024, 0.021); force (171.0, 42.6, -23.7); work (8.3)
C7: at (0.470, 1.249, -0.503); moved by (-0.021, 0.047, -0.057); force (-19.8, -62.7, 24.9); work (2.0)
O8: at (1.594, 2.039, -0.544); moved by (0.023, 0.018, 0.025); force (-39.8, -18.9, -2.5); work (0.7)
C9: at (1.270, 3.397, -0.695); moved by (-0.041, -0.004, 0.031); force (72.1, -5.2, -116.1); work (3.3)
C10: at (0.730, -0.195, -0.319); moved by (-0.051, -0.041, -0.038); force (164.8, 134.3, -8.4); work (6.8)
H11: at (0.328, -3.951, 1.768); moved by (-0.032, -0.026, 0.026); force (9.3, -16.6, 0.9); work (-0.1)
H12: at (-0.822, -2.677, 2.133); moved by (0.008, -0.020, 0.084); force (20.9, -3.8, -18.3); work (0.6)
H13: at (0.905, -2.284, 2.083); moved by (0.017, -0.010, -0.004); force (-0.5, -8.6, -1.4); work (0.0)
H14: at (-0.631, -3.141, -0.371); moved by (0.027, 0.020, 0.032); force (-35.4, -33.1, -29.8); work (1.3)
H15: at (1.113, -2.770, -0.338); moved by (0.060, 0.003, 0.025); force (-20.8, -1.2, 1.6); work (0.6)
H16: at (-2.343, -1.323, -0.019); moved by (0.022, 0.049, 0.057); force (15.4, 9.3, -13.3); work (0.0)
H17: at (-2.909, 1.059, -0.322); moved by (-0.030, 0.036, 0.050); force (47.2, -26.2, -2.7); work (1.2)
H18: at (-1.039, 2.686, -0.640); moved by (0.040, 0.010, -0.033); force (-26.7, 23.6, 2.5); work (0.5)
H19: at (2.297, 3.856, -0.763); moved by (0.015, -0.025, 0.039); force (-31.1, 0.8, 1.5); work (0.2)
H20: at (0.747, 3.754, 0.075); moved by (-0.026, -0.049, -0.059); force (-47.6, 33.1, 71.0); work (2.3)
H21: at (0.704, 3.585, -1.703); moved by (-0.034, -0.011, -0.070); force (22.5, -6.5, 40.6); work (1.8)
H22: at (1.926, -0.427, -0.195); moved by (0.105, 0.031, 0.069); force (-73.7, 7.0, -10.3); work (4.1)

Sum of the work: 45.3 kcal/mol. Energy above the relaxed shape: 45.6 kcal/mol

**CC(C)(C)C(=N)Cc1ccc([N+](=O)[O-])cc1**

C1: at (-0.206, -2.828, -1.887); moved by (0.014, -0.027, -0.056); force (-72.2, 26.2, 119.0); work (4.2)
C2: at (-0.553, -1.340, -1.800); moved by (-0.035, -0.030, -0.080); force (72.7, 29.1, 126.6); work (6.8)
C3: at (-1.081, -0.879, -3.036); moved by (0.032, -0.051, 0.013); force (-37.4, 69.9, -56.1); work (2.7)
C4: at (-1.499, -0.996, -0.557); moved by (0.040, 0.094, 0.042); force (40.0, -315.6, -51.2); work (15.1)
C5: at (0.818, -0.479, -1.438); moved by (0.068, 0.029, 0.000); force (60.9, -158.5, -52.6); work (0.2)
N6: at (2.082, -0.967, -1.550); moved by (0.141, -0.006, -0.084); force (-85.4, 14.0, 20.1); work (6.9)
C7: at (0.714, 0.837, -1.122); moved by (0.112, -0.125, -0.028); force (-55.7, 213.1, 41.7); work (17.0)
C8: at (0.530, 1.328, 0.403); moved by (-0.030, 0.121, 0.005); force (133.6, -138.6, -55.7); work (10.5)
C9: at (1.468, 0.737, 1.299); moved by (-0.092, 0.044, 0.071); force (18.4, -11.6, -133.7); work (5.8)
C10: at (1.465, 0.947, 2.563); moved by (-0.071, 0.022, -0.032); force (133.5, -68.8, 106.7); work (7.2)
C11: at (0.607, 1.763, 3.122); moved by (0.109, 0.083, -0.001); force (-217.3, 109.7, 26.0); work (7.3)
N12: at (0.234, 1.940, 4.526); moved by (-0.228, 0.016, -0.043); force (437.7, -266.4, -107.5); work (49.7)
O13: at (-0.468, 2.542, 5.041); moved by (-0.005, -0.048, 0.031); force (-260.5, 201.2, 163.3); work (1.6)
O14: at (1.411, 1.320, 5.095); moved by (0.051, -0.126, -0.153); force (-93.3, 40.2, 10.0); work (5.7)
C15: at (-0.518, 2.302, 2.473); moved by (-0.012, 0.092, 0.142); force (148.8, -105.8, -182.9); work (18.7)
C16: at (-0.436, 1.932, 0.919); moved by (0.028, -0.034, -0.045); force (-136.5, 121.5, 134.7); work (7.0)
H17: at (0.445, -2.877, -2.646); moved by (-0.007, 0.143, 0.015); force (48.7, -30.5, -65.8); work (2.8)
H18: at (0.186, -3.166, -0.873); moved by (-0.035, 0.024, 0.039); force (1.0, 7.5, -33.2); work (0.6)
H19: at (-1.201, -3.312, -1.919); moved by (-0.053, 0.031, 0.092); force (17.7, -7.1, -20.5); work (1.5)
H20: at (-0.428, -1.089, -3.860); moved by (-0.017, -0.105, 0.008); force (19.9, 6.0, -9.2); work (0.5)
H21: at (-1.303, 0.295, -3.027); moved by (0.072, 0.066, -0.007); force (2.0, -62.3, -5.2); work (2.0)
H22: at (-1.920, -1.508, -3.321); moved by (0.103, -0.119, -0.054); force (-19.2, 11.6, 5.1); work (1.8)
H23: at (-1.781, -0.147, -0.447); moved by (0.063, -0.100, 0.079); force (-73.1, 239.5, 21.5); work (13.4)
H24: at (-2.420, -1.690, -0.825); moved by (0.010, -0.006, -0.026); force (28.3, 35.9, 16.4); work (0.2)
H25: at (-1.168, -1.434, 0.425); moved by (-0.031, -0.042, 0.056); force (4.6, 12.4, -24.4); work (1.0)
H26: at (1.981, -1.985, -1.642); moved by (0.033, -0.026, 0.030); force (6.8, 5.0, -8.5); work (0.1)
H27: at (1.586, 1.487, -1.408); moved by (0.116, 0.014, 0.101); force (-13.6, -24.0, -3.7); work (1.1)
H28: at (-0.223, 1.401, -1.543); moved by (0.066, 0.012, 0.006); force (36.0, -29.3, 0.8); work (-1.0)
H29: at (2.202, 0.155, 0.754); moved by (-0.153, 0.048, -0.036); force (7.2, -7.3, 15.2); work (1.0)
H30: at (2.268, 0.508, 3.268); moved by (-0.031, -0.028, 0.019); force (-35.2, 14.1, -34.5); work (0.0)
H31: at (-1.313, 2.737, 2.825); moved by (-0.020, -0.054, 0.043); force (-90.1, 55.0, 48.6); work (-0.5)
H32: at (-1.214, 2.259, 0.291); moved by (0.028, -0.114, -0.039); force (-28.2, 13.7, -10.9); work (1.0)

Sum of the work: 192.2 kcal/mol. Energy above the relaxed shape: 190.0 kcal/mol

**C=C[C@@H]([SiH3])S/C=C\C(C)C**

C1: at (-1.245, -0.242, -3.659); moved by (0.037, -0.009, -0.015); force (-63.4, 32.0, 20.8); work (1.5)
C2: at (-0.667, -1.046, -2.804); moved by (-0.014, 0.011, 0.002); force (42.5, -38.0, 1.1); work (0.5)
C3: at (-1.176, -1.424, -1.455); moved by (-0.019, -0.007, -0.008); force (20.0, 3.9, -2.9); work (0.2)
Si4: at (-1.573, -3.244, -1.334); moved by (-0.011, 0.015, 0.026); force (8.9, -11.8, -18.7); work (0.4)
S5: at (0.060, -1.050, -0.166); moved by (0.000, -0.001, -0.017); force (-1.4, -13.9, 3.6); work (0.0)
C6: at (0.185, 0.673, -0.325); moved by (0.012, -0.022, -0.004); force (-9.5, -27.8, -7.5); work (-0.3)
C7: at (0.527, 1.485, 0.633); moved by (-0.038, -0.031, -0.025); force (25.8, 54.5, 57.9); work (2.1)
C8: at (0.902, 1.119, 2.074); moved by (-0.028, 0.006, 0.020); force (9.4, -11.3, -16.1); work (0.3)
C9: at (2.452, 1.114, 2.222); moved by (0.002, 0.033, 0.001); force (-21.2, -26.0, -28.8); work (0.5)
C10: at (0.289, 2.054, 3.104); moved by (-0.007, -0.008, 0.037); force (-11.6, 11.6, -28.1); work (0.5)
H11: at (-0.911, -0.010, -4.616); moved by (-0.026, 0.013, 0.011); force (20.4, 2.5, -31.8); work (0.4)
H12: at (-2.208, 0.261, -3.398); moved by (0.006, 0.017, -0.030); force (19.1, -10.7, -2.2); work (0.0)
H13: at (0.284, -1.535, -3.126); moved by (-0.003, -0.022, -0.028); force (-17.1, 8.3, 10.6); work (0.2)
H14: at (-2.063, -0.871, -1.254); moved by (0.012, -0.006, -0.028); force (-19.2, 11.7, 7.2); work (0.3)
H15: at (-2.661, -3.545, -2.291); moved by (-0.016, -0.013, 0.032); force (1.0, 0.7, 1.4); work (0.0)
H16: at (-0.350, -4.009, -1.740); moved by (0.013, 0.026, -0.010); force (-7.5, 3.8, 3.4); work (0.0)
H17: at (-1.978, -3.626, 0.002); moved by (0.014, -0.003, 0.000); force (-2.7, -1.3, 11.1); work (0.0)
H18: at (-0.012, 1.030, -1.288); moved by (0.036, -0.037, 0.026); force (-5.6, 11.9, -31.4); work (0.7)
H19: at (0.660, 2.571, 0.413); moved by (0.005, -0.001, -0.004); force (-5.6, -20.7, -0.8); work (0.0)
H20: at (0.509, 0.099, 2.239); moved by (-0.035, -0.006, 0.010); force (7.1, 6.8, 1.8); work (0.1)
H21: at (2.724, 0.763, 3.184); moved by (0.005, -0.018, -0.049); force (5.5, -0.5, 26.7); work (0.6)
H22: at (2.864, 2.088, 2.033); moved by (-0.010, 0.017, -0.008); force (4.6, 10.1, -0.9); work (-0.1)
H23: at (2.904, 0.378, 1.531); moved by (-0.003, -0.007, 0.012); force (-5.1, 11.7, 1.0); work (0.0)
H24: at (-0.796, 2.061, 2.987); moved by (-0.007, -0.001, 0.007); force (0.7, 0.9, 3.7); work (0.0)
H25: at (0.640, 3.078, 2.934); moved by (-0.009, -0.004, 0.029); force (-0.2, -2.7, 2.4); work (0.0)
H26: at (0.534, 1.764, 4.100); moved by (-0.026, -0.010, 0.016); force (5.1, -5.6, 16.5); work (-0.1)

Sum of the work: 7.9 kcal/mol. Energy above the relaxed shape: 8.0 kcal/mol